Vibrations (calculated, isolated molecules, harmonic)

CC(=O)c1ccc2c(S[C@H]3CCOC3)cc(CO)nc2c1, C16H17NO3S:

Harmonic vibrations (cm^-1): 14, 26, 35, 44, 53, 71, 84, 117, 124, 168, 172, 186, 216, 232, 249, 269, 300, 335, 356, 365, 416, 422, 435, 446, 508, 511, 540, 587, 602, 608, 620, 664, 668, 678, 685, 771, 786, 800, 856, 861, 880, 897, 919, 943, 954, 964, 978, 981, 1009, 1019, 1031, 1033, 1049, 1087, 1091, 1093, 1114, 1137, 1154, 1186, 1212, 1214, 1242, 1261, 1265, 1276, 1284, 1288, 1314, 1317, 1323, 1343, 1358, 1364, 1395, 1398, 1407, 1443, 1464, 1478, 1480, 1488, 1498, 1510, 1511, 1528, 1538, 1606, 1631, 1662, 1746, 2994, 3007, 3016, 3034, 3048, 3069, 3091, 3120, 3122, 3129, 3138, 3168, 3190, 3194, 3208, 3216, 3696
Zero-point energy: 191.1 kcal/mol
Entropy at 298.15 K (vibrations below 60 cm^-1 counted as 60): 608.2 J/(mol K)
Rotational constants (GHz): 0.336, 0.185, 0.134

CC(=O)c1ccc2c(c1)CCO[C@H]2C[C@H]1CC[C@@H](F)C1, C17H21FO2:

Harmonic vibrations (cm^-1): 23, 26, 32, 44, 62, 101, 131, 154, 173, 183, 191, 198, 270, 298, 314, 332, 370, 399, 418, 426, 440, 460, 477, 504, 522, 547, 579, 605, 627, 670, 689, 716, 732, 776, 822, 831, 845, 874, 876, 889, 918, 932, 943, 958, 977, 980, 986, 1000, 1009, 1025, 1042, 1047, 1080, 1091, 1094, 1113, 1132, 1157, 1164, 1177, 1203, 1206, 1224, 1236, 1252, 1264, 1277, 1289, 1297, 1310, 1316, 1322, 1326, 1349, 1352, 1363, 1366, 1370, 1385, 1392, 1396, 1406, 1415, 1457, 1475, 1477, 1478, 1479, 1483, 1488, 1500, 1511, 1535, 1618, 1656, 1744, 2954, 2993, 3034, 3038, 3039, 3044, 3046, 3054, 3057, 3080, 3087, 3096, 3111, 3114, 3115, 3117, 3120, 3167, 3178, 3186, 3205
Zero-point energy: 219.4 kcal/mol
Entropy at 298.15 K (vibrations below 60 cm^-1 counted as 60): 573.3 J/(mol K)
Rotational constants (GHz): 0.458, 0.217, 0.169

CC(=O)c1ccc2cc(C#C[C@H]3CCCCO3)ccc2c1/C=N/O, C20H19NO3:

Harmonic vibrations (cm^-1): 4, 23, 33, 35, 52, 65, 97, 110, 119, 156, 178, 192, 198, 217, 228, 258, 277, 314, 330, 336, 351, 372, 401, 413, 422, 426, 435, 469, 505, 517, 530, 534, 572, 575, 583, 603, 616, 651, 689, 700, 749, 774, 798, 821, 822, 838, 847, 872, 892, 901, 909, 922, 942, 946, 980, 982, 992, 1002, 1005, 1041, 1043, 1062, 1070, 1088, 1124, 1144, 1153, 1185, 1197, 1208, 1214, 1232, 1264, 1268, 1289, 1293, 1304, 1319, 1330, 1363, 1366, 1372, 1381, 1389, 1392, 1394, 1408, 1416, 1426, 1455, 1479, 1479, 1488, 1490, 1498, 1510, 1512, 1530, 1602, 1631, 1664, 1681, 1737, 2287, 3005, 3036, 3038, 3044, 3048, 3075, 3086, 3092, 3100, 3114, 3120, 3151, 3166, 3183, 3188, 3199, 3215, 3243, 3842
Zero-point energy: 217.7 kcal/mol
Entropy at 298.15 K (vibrations below 60 cm^-1 counted as 60): 640.1 J/(mol K)
Rotational constants (GHz): 0.553, 0.086, 0.078

CC(=O)c1ccc2cc(C(N)=O)cc(CN)c2n1, C13H13N3O2:

Harmonic vibrations (cm^-1): 40, 47, 53, 80, 106, 122, 137, 147, 174, 193, 234, 271, 283, 323, 340, 365, 384, 414, 437, 472, 484, 522, 532, 542, 564, 592, 608, 615, 668, 685, 717, 774, 807, 826, 849, 884, 892, 913, 926, 942, 959, 969, 1007, 1043, 1078, 1094, 1105, 1113, 1136, 1157, 1172, 1231, 1266, 1307, 1335, 1355, 1374, 1386, 1396, 1402, 1416, 1450, 1465, 1475, 1487, 1501, 1529, 1619, 1626, 1637, 1657, 1665, 1755, 1760, 3057, 3061, 3109, 3129, 3171, 3176, 3180, 3192, 3225, 3496, 3583, 3598, 3730
Zero-point energy: 153.8 kcal/mol
Entropy at 298.15 K (vibrations below 60 cm^-1 counted as 60): 541.7 J/(mol K)
Rotational constants (GHz): 0.849, 0.244, 0.194

CC(=O)c1ccc2cccc(CCC[C@H]3CCCCN3)c2c1, C20H25NO:

Harmonic vibrations (cm^-1): 21, 26, 35, 48, 66, 86, 92, 128, 169, 171, 186, 202, 211, 266, 298, 319, 324, 337, 370, 407, 430, 434, 444, 466, 475, 500, 512, 520, 534, 579, 595, 607, 623, 678, 686, 706, 748, 767, 781, 806, 828, 834, 850, 861, 871, 884, 894, 901, 914, 923, 938, 964, 966, 982, 988, 1001, 1023, 1038, 1047, 1061, 1074, 1078, 1083, 1102, 1111, 1137, 1149, 1159, 1166, 1184, 1198, 1223, 1233, 1243, 1251, 1283, 1293, 1301, 1303, 1315, 1336, 1357, 1364, 1369, 1374, 1383, 1389, 1392, 1394, 1404, 1410, 1413, 1415, 1476, 1478, 1480, 1481, 1486, 1488, 1491, 1491, 1500, 1503, 1510, 1511, 1544, 1629, 1641, 1670, 1739, 3013, 3014, 3028, 3032, 3035, 3039, 3043, 3046, 3048, 3065, 3071, 3075, 3081, 3087, 3089, 3095, 3117, 3164, 3171, 3177, 3180, 3199, 3212, 3214, 3506
Zero-point energy: 257.6 kcal/mol
Entropy at 298.15 K (vibrations below 60 cm^-1 counted as 60): 604.7 J/(mol K)
Rotational constants (GHz): 0.481, 0.139, 0.117

CC(=O)c1ccc2sc(/C=N/O)nc2c1F, C10H7FN2O2S:

Harmonic vibrations (cm^-1): 31, 44, 88, 95, 133, 174, 185, 227, 238, 262, 279, 296, 350, 384, 390, 424, 445, 480, 521, 539, 581, 608, 609, 655, 661, 673, 705, 776, 782, 830, 933, 946, 967, 989, 990, 1028, 1051, 1141, 1188, 1231, 1246, 1264, 1272, 1323, 1359, 1404, 1428, 1451, 1472, 1487, 1499, 1553, 1593, 1650, 1672, 1740, 3057, 3132, 3164, 3169, 3204, 3218, 3831
Zero-point energy: 98.8 kcal/mol
Entropy at 298.15 K (vibrations below 60 cm^-1 counted as 60): 495.9 J/(mol K)
Rotational constants (GHz): 1.423, 0.229, 0.197